# Calculated conformers (isolated molecules, atoms numbered as in the SMILES, hydrogens last, from a machine-learned potential, ±0.1 kcal/mol)

## NC(=O)c1cocc1F

conformer,shape,relative energy (kcal/mol)
1,H10-N1-C2-O3 -1°; N1-C2-C4-C5 -180°,0.00
2,H10-N1-C2-O3 9°; N1-C2-C4-C5 -27°,3.76

## CN[C@@H]1CSC[C@@H]1/C=N/c1nnnn1C

conformer,shape,relative energy (kcal/mol)
1,C1-N2-C3-C4 -73°; C6-C7-C8-N9 14°; C8-N9-C10-N11 -7°,0.00
2,C1-N2-C3-C4 -78°; C6-C7-C8-N9 115°; C8-N9-C10-N11 2°,0.29
3,C1-N2-C3-C4 -78°; C6-C7-C8-N9 120°; C8-N9-C10-N11 19°,0.34
4,C1-N2-C3-C4 -173°; C6-C7-C8-N9 124°; C8-N9-C10-N11 17°,1.06
5,C1-N2-C3-C4 -66°; C6-C7-C8-N9 2°; C8-N9-C10-N11 -20°,1.60

## CN[C@@H]1CSC[C@@H]1/C=N\c1nnnn1C

conformer,shape,relative energy (kcal/mol)
1,C1-N2-C3-C4 -71°; C6-C7-C8-N9 136°; C8-N9-C10-N11 34°; hydrogen bond N2-H···N11 2.20 Å,0.00
2,C1-N2-C3-C4 -70°; C6-C7-C8-N9 136°; C8-N9-C10-N11 34°; hydrogen bond N2-H···N11 2.21 Å,0.00
3,C1-N2-C3-C4 -79°; C6-C7-C8-N9 147°; C8-N9-C10-N11 30°,0.72
4,C1-N2-C3-C4 -78°; C6-C7-C8-N9 93°; C8-N9-C10-N11 -27°,0.94

## CN[C@@H]1CSC[C@H]1/C=N/c1nnnn1C

conformer,shape,relative energy (kcal/mol)
1,C1-N2-C3-C4 -73°; C6-C7-C8-N9 1°; C8-N9-C10-N11 12°,0.00
2,C1-N2-C3-C4 176°; C6-C7-C8-N9 2°; C8-N9-C10-N11 18°,0.14
3,C1-N2-C3-C4 -65°; C6-C7-C8-N9 119°; C8-N9-C10-N11 15°,0.48
4,C1-N2-C3-C4 -72°; C6-C7-C8-N9 -128°; C8-N9-C10-N11 16°,0.51
5,C1-N2-C3-C4 -75°; C6-C7-C8-N9 131°; C8-N9-C10-N11 -15°,0.55

## CN[C@@H]1CSC[C@H]1/C=N\c1nnnn1C

conformer,shape,relative energy (kcal/mol)
1,C1-N2-C3-C4 -72°; C6-C7-C8-N9 -158°; C8-N9-C10-N11 -16°,0.00
2,C1-N2-C3-C4 -163°; C6-C7-C8-N9 -155°; C8-N9-C10-N11 -19°,0.22
3,C1-N2-C3-C4 -65°; C6-C7-C8-N9 -157°; C8-N9-C10-N11 43°,0.23
4,C1-N2-C3-C4 -151°; C6-C7-C8-N9 -134°; C8-N9-C10-N11 -38°; hydrogen bond N2-H···N11 2.30 Å,0.28
5,C1-N2-C3-C4 -163°; C6-C7-C8-N9 -159°; C8-N9-C10-N11 -7°,0.31

## C[Si](C)(C)[C@@]1([N+](=O)[O-])CCCCC[C@@H]1C#N

conformer,shape,relative energy (kcal/mol)
1,C1-Si2-C5-N6 -77°; Si2-C5-N6-O7 83°,0.00
2,C1-Si2-C5-N6 152°; Si2-C5-N6-O7 57°,0.63
3,C1-Si2-C5-N6 -34°; Si2-C5-N6-O7 104°,1.04
4,C1-Si2-C5-N6 83°; Si2-C5-N6-O7 111°,1.36